# Tautomeric equilibria, calculated (isolated molecules, 298.15 K, ±0.03 eV)

tautomer A: tautomer B | ΔH (A to B) (eV) | ΔG (A to B) (eV)
CC(=O)c1ncccc1CN: C=C(O)c1ncccc1CN | 0.458 | 0.496
CC(=O)c1ncccc1Cc1ccccc1: C=C(O)c1ncccc1Cc1ccccc1 | 0.408 | 0.452